Heats of reaction (computed, gas phase, 298.15 K, ±1.1 kcal/mol)

| reaction | type | ΔH (kcal/mol) | Gibbs energy of reaction (kcal/mol) |
| --- | --- | --- | --- |
| O=C(Nc1nnc(CCc2ccncc2)o1)ONc1cscn1 + O[N+](=O)[O-] → O=C(Nc1nnc(CCc2ccncc2[N+](=O)[O-])o1)ONc1cscn1 + O | nitration of the aromatic ring with nitric acid | -25.1 | -23.2 |
| O=C(Nc1nnc(CCc2ccncc2)o1)ONc1cscn1 + C → CCc1ccncc1 + Cc1nnc(NC(=O)ONc2cscn2)o1 | exchange of groups with methane | 5.2 | 0.2 |
| O=C(Nc1nnc2cncnc2n1)c1ccncc1 + O[N+](=O)[O-] → O=C(Nc1nnc2c([N+](=O)[O-])ncnc2n1)c1ccncc1 + O | nitration of the aromatic ring with nitric acid | -20.3 | -19.3 |
| O=C(Nc1nnc2cncnc2n1)c1ccncc1 + ClCl → O=C(Nc1nnc2cncnc2n1)c1ccncc1Cl + Cl | chlorination of the aromatic ring | -28.4 | -27.5 |
| O=C(Nc1nnn[nH]1)c1cn[nH]n1 + O[N+](=O)[O-] → O=C(Nc1nnn[nH]1)c1n[nH]nc1[N+](=O)[O-] + O | nitration of the aromatic ring with nitric acid | -15.5 | -13.5 |
| O=C(Nc1nnn[nH]1)c1cn[nH]n1 + C → Cc1cn[nH]n1 + O=CNc1nnn[nH]1 | exchange of groups with methane | 9.3 | 6.5 |